Computed acidities of C=CCN=CCC=O (isolated molecules, 298.15 K, ±1.9 kJ/mol):

{"ion_formed": "C=CCN=C[CH-]C=O", "atom": "C", "deprotonation_enthalpy_kj_per_mol": 1433}